# Electron affinities of radicals, computed (isolated molecules, 298.15 K, ±0.5 kcal/mol)

| radical | anion | electron affinity (kcal/mol) |
| --- | --- | --- |
| N#C[CH]SC(=O)Cc1cccs1 | N#C[CH-]SC(=O)Cc1cccs1 | 52.5 |
| N#CCSC(=O)[CH]c1cccs1 | N#CCSC(=O)[CH-]c1cccs1 | 59.6 |